Enthalpies of homolysis (computed, isolated molecules, 298.15 K, machine-learned potential, ±0.02 eV)

CC(=O)c1cccc(C(=O)NCO)c1:

bond,radicals formed,enthalpy of homolysis (eV)
C-C,[CH3] + O=[C]c1cccc(C(=O)NCO)c1,3.714
C-H,CC(=O)c1cccc(C(=O)N[CH]O)c1 + [H],3.976
C-O,[CH2]NC(=O)c1cccc(C(C)=O)c1 + [OH],4.011
C-H,[CH2]C(=O)c1cccc(C(=O)NCO)c1 + [H],4.190
C-N,CC(=O)c1cccc(C([NH])=O)c1 + [CH2]O,4.211
C-N,CC(=O)c1cccc([C]=O)c1 + [NH]CO,4.254
C-C,C[C]=O + O=C(NCO)c1c[c]ccc1,4.257
C-C,CC(=O)c1c[c]ccc1 + O=[C]NCO,4.465
N-H,CC(=O)c1cccc(C(=O)[N]CO)c1 + [H],4.668
O-H,CC(=O)c1cccc(C(=O)NC[O])c1 + [H],4.681
C-H,CC(=O)c1cc[c]c(C(=O)NCO)c1 + [H],4.836
C-H,CC(=O)c1[c]ccc(C(=O)NCO)c1 + [H],4.862
C-H,CC(=O)c1[c]c(C(=O)NCO)ccc1 + [H],4.903
C-H,CC(=O)c1c[c]cc(C(=O)NCO)c1 + [H],4.906

CC(=O)OC1CCCC1C=O:

bond,radicals formed,enthalpy of homolysis (eV)
C-C,CC(=O)OC1[CH]CCC1 + [CH]=O,3.559
C-O,CC([O])=O + O=CC1[CH]CCC1,3.835
C-H,CC(=O)OC1CCC[C]1C=O + [H],3.859
C-H,CC(=O)OC1CCCC1[C]=O + [H],3.924
C-C,[CH3] + O=[C]OC1CCCC1C=O,4.104
C-H,CC(=O)O[C]1CCCC1C=O + [H],4.238
C-H,CC(=O)OC1CC[CH]C1C=O + [H],4.248
C-H,CC(=O)OC1C[CH]CC1C=O + [H],4.249
C-H,CC(=O)OC1[CH]CCC1C=O + [H],4.260
C-H,[CH2]C(=O)OC1CCCC1C=O + [H],4.269
C-O,C[C]=O + [O]C1CCCC1C=O,4.355